# Conformers of C=CC(=O)OCCCl (calculated, gas phase, atoms numbered as in the SMILES, hydrogens last, ±0.4 kJ/mol)

| conformer | shape | energy above the lowest (kJ/mol) |
| --- | --- | --- |
| 1 | C1-C2-C3-O4 -1°; C2-C3-O5-C6 179°; C3-O5-C6-C7 81°; O5-C6-C7-Cl8 175° | 0.00 |
| 2 | C1-C2-C3-O4 1°; C2-C3-O5-C6 -180°; C3-O5-C6-C7 79°; O5-C6-C7-Cl8 64° | 0.29 |
| 3 | C1-C2-C3-O4 1°; C2-C3-O5-C6 -180°; C3-O5-C6-C7 179°; O5-C6-C7-Cl8 -68° | 1.89 |
| 4 | C1-C2-C3-O4 0°; C2-C3-O5-C6 -180°; C3-O5-C6-C7 179°; O5-C6-C7-Cl8 180° | 1.92 |
| 5 | C1-C2-C3-O4 -176°; C2-C3-O5-C6 -180°; C3-O5-C6-C7 78°; O5-C6-C7-Cl8 63° | 1.95 |